Reaction enthalpies from bond strengths, calculated (gas phase, 298.15 K, bond dissociation enthalpies in kcal/mol, ±0.6 kcal/mol)

COC(=O)CCc1cccc(C=O)c1 + hydrogen sulfide (S) → COC(=O)S + CCc1cccc(C=O)c1; broken C-C in COC(=O)CCc1cccc(C=O)c1 95.0, S-H in hydrogen sulfide (S) 90.9; formed C-S in COC(=O)S 79.3, C-H in CCc1cccc(C=O)c1 101.9; ΔH 185.9 - 181.2 = 4.7 kcal/mol

C=CCCCCCC=O + hydrogen chloride (Cl) → vinyl chloride (C=CCl) + CCCCCC=O; broken C-C in C=CCCCCCC=O 100.3, Cl-H in hydrogen chloride (Cl) 103.0; formed C-Cl in vinyl chloride (C=CCl) 94.6, C-H in CCCCCC=O 101.5; ΔH 203.3 - 196.1 = 7.2 kcal/mol

CCCNCCc1ccccc1 + chlorine (ClCl) → CC(Cl)CNCCc1ccccc1 + hydrogen chloride (Cl); broken C-H in CCCNCCc1ccccc1 98.9, Cl-Cl in chlorine (ClCl) 57.8; formed C-Cl in CC(Cl)CNCCc1ccccc1 85.9, H-Cl in hydrogen chloride (Cl) 103.0; ΔH 156.7 - 188.9 = -32.2 kcal/mol